**Calculated bonds broken and formed (gas phase, 298.15 K, bond dissociation enthalpies in kJ/mol, from a machine-learned potential, ±2 kJ/mol)**

COC(CC(F)(F)F)=NCC(F)(F)F + hydrogen bromide (Br) -> FC(F)(F)CBr + COC=NCC(F)(F)F: ΔH 41.2 kJ/mol
  broken: C-C in COC(CC(F)(F)F)=NCC(F)(F)F 396.5, Br-H in hydrogen bromide (Br) 364.7
  formed: C-Br in FC(F)(F)CBr 288.2, C-H in COC=NCC(F)(F)F 431.8

OB(O)c1ccc(CF)cc1 + methane (C) -> fluoromethane (CF) + Cc1ccc(B(O)O)cc1: ΔH 14.6 kJ/mol
  broken: F-C in OB(O)c1ccc(CF)cc1 411.2, C-H in methane (C) 438.0
  formed: F-C in fluoromethane (CF) 461.5, C-H in Cc1ccc(B(O)O)cc1 373.1

COOCOC(C)=O + hydrogen ([H][H]) -> methyl hydroperoxide (COO) + methyl acetate (COC(C)=O): ΔH -37.4 kJ/mol
  broken: O-C in COOCOC(C)=O 300.0, H-H in hydrogen ([H][H]) 435.4
  formed: O-H in methyl hydroperoxide (COO) 357.1, C-H in methyl acetate (COC(C)=O) 415.7

CC(=O)c1cccc(C(=O)NCCO)c1 + chloromethane (CCl) -> CNC(=O)c1cccc(C(C)=O)c1 + OCCCl: ΔH 3.4 kJ/mol
  broken: N-C in CC(=O)c1cccc(C(=O)NCCO)c1 405.8, C-Cl in chloromethane (CCl) 349.7
  formed: N-C in CNC(=O)c1cccc(C(C)=O)c1 392.1, C-Cl in OCCCl 360.0

CN(CN)C(=O)CC=O + hydrogen chloride (Cl) -> CN(CN)C(=O)CCl + formaldehyde (C=O): ΔH 66.5 kJ/mol
  broken: C-C in CN(CN)C(=O)CC=O 333.1, Cl-H in hydrogen chloride (Cl) 431.1
  formed: C-Cl in CN(CN)C(=O)CCl 329.2, C-H in formaldehyde (C=O) 368.5

OCC(COC(F)(F)F)c1ccc(F)cc1 + ammonia (N) -> NCC(COC(F)(F)F)c1ccc(F)cc1 + water (O): ΔH -15.1 kJ/mol
  broken: C-O in OCC(COC(F)(F)F)c1ccc(F)cc1 395.1, N-H in ammonia (N) 448.6
  formed: C-N in NCC(COC(F)(F)F)c1ccc(F)cc1 362.4, O-H in water (O) 496.4